Reaction enthalpies from bond strengths (computed, gas phase, 298.15 K, bond dissociation enthalpies in kJ/mol, ±2 kJ/mol)

CC(C)CNC(=O)CO + CCl -> CCNC(=O)CO + CC(C)Cl; broken C-C in CC(C)CNC(=O)CO 346, C-Cl in CCl 350; formed C-C in CCNC(=O)CO 352, C-Cl in CC(C)Cl 357; ΔH 696 - 709 = -13 kJ/mol